**Effects of one substituent, computed (isolated molecules, 298.15 K, ±2 kJ/mol)**

Bond dissociation enthalpy

substituent	molecule	product	bond dissociation enthalpy (kJ/mol)
amino	NCSCC(N)=O	NC[S] + [CH2]C(N)=O	299
mercapto	NC(=O)CSCS	[CH2]C(N)=O + [S]CS	300
bromo	NC(=O)CSCBr	[CH2]C(N)=O + [S]CBr	300
acetyl	CC(=O)CSCC(N)=O	CC(=O)C[S] + [CH2]C(N)=O	301
benzyl	NC(=O)CSCCc1ccccc1	[CH2]C(N)=O + [S]CCc1ccccc1	303
cyano	N#CCSCC(N)=O	N#CC[S] + [CH2]C(N)=O	303
formyl	NC(=O)CSCC=O	[CH2]C(N)=O + O=CC[S]	305
hydroxy	NC(=O)CSCO	[CH2]C(N)=O + OC[S]	305

substituent	molecule	product	bond dissociation enthalpy (kJ/mol)
carbamoyl	NC(=O)N1CCC(S)CC1=O	NC(=O)N1C[CH]C(S)CC1=O + [H]	409
cyclopropyl	O=C1CC(S)CCN1C1CC1	O=C1CC(S)[CH]CN1C1CC1 + [H]	410
phenyl	O=C1CC(S)CCN1c1ccccc1	O=C1CC(S)[CH]CN1c1ccccc1 + [H]	410
vinyl	C=CN1CCC(S)CC1=O	C=CN1C[CH]C(S)CC1=O + [H]	412
ethyl	CCN1CCC(S)CC1=O	CCN1C[CH]C(S)CC1=O + [H]	412
mercapto	O=C1CC(S)CCN1S	O=C1CC(S)[CH]CN1S + [H]	413
acetyl	CC(=O)N1CCC(S)CC1=O	CC(=O)N1C[CH]C(S)CC1=O + [H]	413
chloro	O=C1CC(S)CCN1Cl	O=C1CC(S)[CH]CN1Cl + [H]	415

Deprotonation enthalpy

substituent	molecule	product	deprotonation enthalpy (kJ/mol)
nitro	CC(C[N+](=O)[O-])CC(F)(F)F	CC([CH-][N+](=O)[O-])CC(F)(F)F	1452
formyl	CC(CC=O)CC(F)(F)F	CC([CH-]C=O)CC(F)(F)F	1482
acetyl	CC(=O)CC(C)CC(F)(F)F	CC(=O)[CH-]C(C)CC(F)(F)F	1494
methylsulfonyl	CC(CC(F)(F)F)CS(C)(=O)=O	CC([CH-]S(C)(=O)=O)CC(F)(F)F	1503
carboxy	CC(CC(=O)O)CC(F)(F)F	CC([CH-]C(=O)O)CC(F)(F)F	1505
methoxycarbonyl	COC(=O)CC(C)CC(F)(F)F	COC(=O)[CH-]C(C)CC(F)(F)F	1517
carbamoyl	CC(CC(N)=O)CC(F)(F)F	CC([CH-]C(N)=O)CC(F)(F)F	1529
cyano	CC(CC#N)CC(F)(F)F	CC([CH-]C#N)CC(F)(F)F	1534